Tautomers, calculated (gas phase, 298.15 K, from a machine-learned potential, ±1.5 kJ/mol):

| tautomer A | tautomer B | ΔH (A to B) (kJ/mol) | ΔG (A to B) (kJ/mol) |
| --- | --- | --- | --- |
| OB(O)C1=NOCC1 | OB(O)C1=CCON1 | 75 | 75 |
| C=CC(O)CC(=O)O | C=CC(O)C=C(O)O | 97 | 98 |
| O=CCCCCBr | OC=CCCCBr | 35 | 36 |
| carboxymethylcyclopentane, O=C(O)CC1CCCC1 | OC(O)=CC1CCCC1 | 109 | 106 |